**Conformers, calculated (gas phase, atoms numbered as in the SMILES, hydrogens last, ±0.004 eV)**

C=CO[C@@H](C)/C=C/C(=O)O

{"conformer": "1", "shape": "C1-C2-O3-C4 6°; C2-O3-C4-C5 158°; O3-C4-C6-C7 -7°; C6-C7-C8-O9 -1°; C7-C8-O10-H20 -180°", "delta_e_ev": 0.000}
{"conformer": "2", "shape": "C1-C2-O3-C4 0°; C2-O3-C4-C5 80°; O3-C4-C6-C7 -1°; C6-C7-C8-O9 -1°; C7-C8-O10-H20 -180°", "delta_e_ev": 0.021}
{"conformer": "3", "shape": "C1-C2-O3-C4 1°; C2-O3-C4-C5 166°; O3-C4-C6-C7 141°; C6-C7-C8-O9 -1°; C7-C8-O10-H20 -180°", "delta_e_ev": 0.027}
{"conformer": "4", "shape": "C1-C2-O3-C4 1°; C2-O3-C4-C5 166°; O3-C4-C6-C7 141°; C6-C7-C8-O9 179°; C7-C8-O10-H20 179°", "delta_e_ev": 0.033}
{"conformer": "5", "shape": "C1-C2-O3-C4 0°; C2-O3-C4-C5 81°; O3-C4-C6-C7 129°; C6-C7-C8-O9 -2°; C7-C8-O10-H20 180°", "delta_e_ev": 0.066}

C=CO[C@@H](C)/C=C\C(=O)O

{"conformer": "1", "shape": "C1-C2-O3-C4 0°; C2-O3-C4-C5 82°; O3-C4-C6-C7 155°; C6-C7-C8-O9 8°; C7-C8-O10-H20 180°", "delta_e_ev": 0.000}
{"conformer": "2", "shape": "C1-C2-O3-C4 1°; C2-O3-C4-C5 167°; O3-C4-C6-C7 157°; C6-C7-C8-O9 -175°; C7-C8-O10-H20 -179°", "delta_e_ev": 0.034}
{"conformer": "3", "shape": "C1-C2-O3-C4 166°; C2-O3-C4-C5 166°; O3-C4-C6-C7 152°; C6-C7-C8-O9 8°; C7-C8-O10-H20 -180°", "delta_e_ev": 0.035}
{"conformer": "4", "shape": "C1-C2-O3-C4 -163°; C2-O3-C4-C5 76°; O3-C4-C6-C7 156°; C6-C7-C8-O9 6°; C7-C8-O10-H20 -180°", "delta_e_ev": 0.046}
{"conformer": "5", "shape": "C1-C2-O3-C4 0°; C2-O3-C4-C5 81°; O3-C4-C6-C7 153°; C6-C7-C8-O9 -174°; C7-C8-O10-H20 -179°", "delta_e_ev": 0.078}

COC(=O)[C@@H](C=O)Oc1ccccc1O

{"conformer": "1", "shape": "C1-O2-C3-O4 4°; O2-C3-C5-C6 82°; C3-C5-C6-O7 -23°; C3-C5-O8-C9 82°; C5-O8-C9-C10 73°; hydrogen bond O15-H···O4 1.95 Å", "delta_e_ev": 0.000}
{"conformer": "2", "shape": "C1-O2-C3-O4 -1°; O2-C3-C5-C6 42°; C3-C5-C6-O7 135°; C3-C5-O8-C9 122°; C5-O8-C9-C10 82°; hydrogen bond O15-H···O4 2.04 Å", "delta_e_ev": 0.047}
{"conformer": "3", "shape": "C1-O2-C3-O4 -1°; O2-C3-C5-C6 48°; C3-C5-C6-O7 144°; C3-C5-O8-C9 109°; C5-O8-C9-C10 -85°; hydrogen bond O15-H···O7 2.05 Å", "delta_e_ev": 0.050}
{"conformer": "4", "shape": "C1-O2-C3-O4 1°; O2-C3-C5-C6 -138°; C3-C5-C6-O7 144°; C3-C5-O8-C9 128°; C5-O8-C9-C10 77°", "delta_e_ev": 0.071}